## Bond lengths and angles of C=Cc1nc(OC(F)(F)F)c([P@@](C)CO[C@H](O)c2ncns2)o1, computed (isolated molecules, atoms numbered as in the SMILES, hydrogens last)

bond     length (Å)
C1=C2    1.335
C2-C3    1.450
C3:N4    1.303
N4:C5    1.363
C5-O6    1.365
O6-C7    1.358
C7-F8    1.329
C7-F9    1.324
C7-F10   1.323
C5:C11   1.361
C11-P12  1.806
P12-C13  1.833
P12-C14  1.841
C14-O15  1.420
O15-C16  1.409
C16-O17  1.384
C16-C18  1.505
C18:N19  1.307
N19:C20  1.366
C20:N21  1.311
N21:S22  1.647
C11:O23  1.384
O23:C3   1.347
S22:C18  1.704

angle      value (degrees)
C1-C2-C3   122.1
C2-C3-N4   128.5
C2-C3-O23  117.5
N4-C3-O23  114.1
C3-N4-C5   103.4
N4-C5-O6   122.5
N4-C5-C11  112.2
O6-C5-C11  125.2
C5-O6-C7   117.1
O6-C7-F8   112.2
O6-C7-F9   112.6
O6-C7-F10  107.0
F8-C7-F9   108.0
F8-C7-F10  108.8